## Heats of reaction, computed (isolated molecules, 298.15 K, ±0.017 to 0.04 eV)

reaction: heat of reaction (eV)
N + O=C(O)COS(=O)(=O)O -> NC(=O)COS(=O)(=O)O + O: -0.148
NC(=O)C(Cl)OS(=O)(=O)O + Cl -> NC(=O)COS(=O)(=O)O + ClCl: 1.134
NC(=O)CO + O=S(=O)(O)O -> NC(=O)COS(=O)(=O)O + O: -0.270
CC(N)=O + COS(=O)(=O)O -> NC(=O)COS(=O)(=O)O + C: -0.310
C=Cc1cc(F)c(Cl)cn1 + Cl -> C=Cc1cc(F)ccn1 + ClCl: 1.121
Fc1ccnc(C(Br)CBr)c1 -> C=Cc1cc(F)ccn1 + BrBr: 1.143
Fc1ccnc(C2CC=CCC2)c1 -> C=Cc1cc(F)ccn1 + C=CC=C: 1.651
C=Cc1cc(F)cc([N+](=O)[O-])n1 + O -> C=Cc1cc(F)ccn1 + O[N+](=O)[O-]: 1.211
C=NCS + CC -> CC=NCS + C: -0.387
CCNCS -> CC=NCS + [H][H]: 0.949
SCN=CCCl + Cl -> CC=NCS + ClCl: 1.121
CC=NC(S)Cl + Cl -> CC=NCS + ClCl: 1.286
CC(=O)O + OCCC1C=CC(O)C=C1 -> CC(=O)OC1C=CC(CCO)C=C1 + O: -0.132
CC(=O)OC1C=CC(CCO)CC1Cl -> CC(=O)OC1C=CC(CCO)C=C1 + Cl: 0.554
CC(=O)OC1C=CC(CCO)C(Cl)C1 -> CC(=O)OC1C=CC(CCO)C=C1 + Cl: 0.626
CC(=O)OC1C=CC(CCO)CC1 -> CC(=O)OC1C=CC(CCO)C=C1 + [H][H]: 1.169
O=[N+]([O-])C1CCN(S)C(Cl)C1 + Cl -> O=[N+]([O-])C1CCN(S)CC1 + ClCl: 1.419
NC1CCN(S)CC1 + 2 O -> O=[N+]([O-])C1CCN(S)CC1 + 3 [H][H]: 4.492
O=[N+]([O-])C1CCN(S)CC1Cl + Cl -> O=[N+]([O-])C1CCN(S)CC1 + ClCl: 1.253
NCC1C=CC2=CC(Br)CC21 -> NCC1C=CC2=CC=CC21 + Br: 0.711
NCC1CC(O)C2=CC=CC21 -> NCC1C=CC2=CC=CC21 + O: 0.256
NCC1C=CC2(O)CC=CC12 -> NCC1C=CC2=CC=CC21 + O: 0.678
C=CC(OC(=N)CCl)OC(F)(F)F + Cl -> C=CC(OC(C)=N)OC(F)(F)F + ClCl: 1.091
C=CC + CC(=N)OCOC(F)(F)F -> C=CC(OC(C)=N)OC(F)(F)F + C: -0.241
CC(=N)OC(CCBr)OC(F)(F)F -> C=CC(OC(C)=N)OC(F)(F)F + Br: 0.816
C=CC(Cl)(OC(C)=N)OC(F)(F)F + Cl -> C=CC(OC(C)=N)OC(F)(F)F + ClCl: 0.937
CCN + Cc1cccc(N(C)C)c1 -> CN(C)c1cccc(CCN)c1 + C: -0.172
CN(C)c1cccc(CCN)c1Cl + Cl -> CN(C)c1cccc(CCN)c1 + ClCl: 1.187
CN(C)c1cccc(C(Cl)CN)c1 + Cl -> CN(C)c1cccc(CCN)c1 + ClCl: 1.327
CCc1cccc(N(C)C)c1 + CN -> CN(C)c1cccc(CCN)c1 + C: -0.251
Clc1ccc(-c2ccccc2)[nH]1 + Br -> Brc1ccc(-c2ccccc2)[nH]1 + Cl: -0.052
Clc1cc(-c2ccccc2)[nH]c1Br + Cl -> Brc1ccc(-c2ccccc2)[nH]1 + ClCl: 1.154
O=[N+]([O-])c1cccc(-c2ccc(Br)[nH]2)c1 + O -> Brc1ccc(-c2ccccc2)[nH]1 + O[N+](=O)[O-]: 1.312
Clc1cc(Br)[nH]c1-c1ccccc1 + Cl -> Brc1ccc(-c2ccccc2)[nH]1 + ClCl: 1.156
COc1ccc([N+](=O)[O-])c(O)n1 + O -> COc1cccc(O)n1 + O[N+](=O)[O-]: 1.346
COc1ccc(Cl)c(O)n1 + Cl -> COc1cccc(O)n1 + ClCl: 1.141
COc1cc([N+](=O)[O-])cc(O)n1 + O -> COc1cccc(O)n1 + O[N+](=O)[O-]: 1.207
COc1nc(O)ccc1Cl + Cl -> COc1cccc(O)n1 + ClCl: 1.146
O=C(O)NCC(F)(F)F + OCC1CC1 -> O=C(NCC(F)(F)F)OCC1CC1 + O: -0.182
CCCCOC(=O)NCC(F)(F)F -> O=C(NCC(F)(F)F)OCC1CC1 + [H][H]: 1.554
O=C(NCC(F)(F)F)OC(Cl)C1CC1 + Cl -> O=C(NCC(F)(F)F)OCC1CC1 + ClCl: 1.312
O=C(NCC(F)(F)F)OCC1(Cl)CC1 + Cl -> O=C(NCC(F)(F)F)OCC1CC1 + ClCl: 1.270
CCC(=O)C(O)(C#N)CCCO -> CCC(=O)C(=O)CCCO + C#N: 0.569
CCC(=O)C(O)(CCCO)OC -> CCC(=O)C(=O)CCCO + CO: 0.494
CCC(=O)C=O + CCCCO -> CCC(=O)C(=O)CCCO + C: -0.531
CCC(=O)C(=O)CC(Cl)CO + Cl -> CCC(=O)C(=O)CCCO + ClCl: 1.321